## Isomers, calculated (isolated molecules, 298.15 K)

### C9H13N3O (±0.2 kcal/mol)

| isomer | relative enthalpy (kcal/mol) |
| --- | --- |
| C(=N\[C@@H]1CCCOC1)/c1cc[nH]n1 | 0.0 |
| C(=N/[C@@H]1CCCOC1)/c1cc[nH]n1 | 4.6 |

### C8H7BrN4O2S (±0.7 kcal/mol)

| isomer | relative enthalpy (kcal/mol) |
| --- | --- |
| Cc1nc(Br)c2nccc(S(N)(=O)=O)c2n1 | 0.0 |
| O=C(C[C@@H](O)n1nnc(Br)n1)c1ccsc1 | 36.2 |

### C14H20S (±0.7 kcal/mol)

| isomer | relative enthalpy (kcal/mol) |
| --- | --- |
| Cc1cccc(CC[C@@H]2CCCSC2)c1 | 0.0 |
| c1ccc(CSC2CCCCCC2)cc1 | 8.8 |